A distorted molecule: computed forces (kJ/mol/Å, ±0.9) and positions (Å); atoms in the order of the SMILES, hydrogens last

**O=C(Cc1ccc(Cl)cc1)OC(=O)C[C@H]1CO1**

Energy above the relaxed shape: 14.6 kJ/mol

28
forces, positions
O 1.4 1.9 1.1 2.571 2.548 1.667
C -1.5 -1.3 0.2 1.930 1.857 0.943
C 0.3 0.6 -2.2 1.169 2.319 -0.279
C -6.1 2.8 6.9 -0.255 1.822 -0.283
C 3.1 2.8 1.3 -1.185 2.379 0.597
C -1.9 0.7 1.2 -2.486 1.903 0.653
C 1.1 -3.1 -3.4 -2.858 0.853 -0.178
Cl -0.6 0.1 0.2 -4.478 0.245 -0.103
C -5.0 6.7 8.5 -1.954 0.285 -1.063
C -231.0 147.3 223.2 -0.654 0.778 -1.111
O 0.1 -0.2 -1.8 1.738 0.515 1.303
C 2.7 0.7 -3.1 1.840 -0.451 0.350
O -2.7 -0.1 3.3 2.409 -0.293 -0.695
C 0.3 -0.7 -0.5 1.192 -1.726 0.813
C 1.4 -1.6 0.8 1.095 -2.724 -0.300
C -1.2 2.7 1.2 -0.027 -3.657 -0.363
O -1.0 0.7 -1.0 0.023 -2.510 -1.218
H -0.1 0.9 0.7 1.701 1.964 -1.159
H -0.2 -2.6 -0.1 1.213 3.407 -0.262
H -0.7 -0.6 -0.3 -0.887 3.191 1.248
H 0.1 -0.1 0.0 -3.207 2.334 1.332
H -0.1 -2.2 -1.6 -2.253 -0.536 -1.696
H 242.1 -154.3 -234.1 -0.004 0.362 -1.741
H -0.6 0.0 -0.4 1.782 -2.119 1.643
H 0.0 0.4 0.4 0.202 -1.487 1.200
H -0.8 0.7 0.8 2.027 -3.002 -0.775
H 0.5 -0.3 -0.2 -0.791 -3.617 0.404
H 0.7 -2.1 -0.8 0.093 -4.605 -0.868